## Conformers (computed, isolated molecules, atoms numbered as in the SMILES, hydrogens last, machine-learned potential, ±0.1 kcal/mol)

### COc1ccc(OC(=O)[C@@]2(N)NCS[C@H]3CCCC[C@H]32)cn1

{"conformer": "1", "shape": "C1-O2-C3-C4 -180°; C5-C6-O7-C8 67°; C6-O7-C8-O9 0°; O7-C8-C10-N11 75°; C8-C10-N11-H28 -63°", "energy_above_the_lowest_kcal_per_mol": 0.00}
{"conformer": "2", "shape": "C1-O2-C3-C4 -180°; C5-C6-O7-C8 120°; C6-O7-C8-O9 -2°; O7-C8-C10-N11 76°; C8-C10-N11-H28 -63°", "energy_above_the_lowest_kcal_per_mol": 0.28}
{"conformer": "3", "shape": "C1-O2-C3-C4 179°; C5-C6-O7-C8 61°; C6-O7-C8-O9 2°; O7-C8-C10-N11 -90°; C8-C10-N11-H28 -61°", "energy_above_the_lowest_kcal_per_mol": 0.70}
{"conformer": "4", "shape": "C1-O2-C3-C4 180°; C5-C6-O7-C8 -122°; C6-O7-C8-O9 -3°; O7-C8-C10-N11 74°; C8-C10-N11-H28 -62°", "energy_above_the_lowest_kcal_per_mol": 1.07}
{"conformer": "5", "shape": "C1-O2-C3-C4 -180°; C5-C6-O7-C8 61°; C6-O7-C8-O9 -1°; O7-C8-C10-N11 65°; C8-C10-N11-H28 177°", "energy_above_the_lowest_kcal_per_mol": 1.76}

### COc1ccc(OC(=O)[C@@H]2[C@@H]3NC[C@H](Br)[C@@H]32)cc1

{"conformer": "1", "shape": "C1-O2-C3-C4 0°; C5-C6-O7-C8 64°; C6-O7-C8-O9 3°; O7-C8-C10-C11 -177°", "energy_above_the_lowest_kcal_per_mol": 0.00}
{"conformer": "2", "shape": "C1-O2-C3-C4 180°; C5-C6-O7-C8 63°; C6-O7-C8-O9 4°; O7-C8-C10-C11 -177°", "energy_above_the_lowest_kcal_per_mol": 0.02}
{"conformer": "3", "shape": "C1-O2-C3-C4 1°; C5-C6-O7-C8 -88°; C6-O7-C8-O9 5°; O7-C8-C10-C11 -176°", "energy_above_the_lowest_kcal_per_mol": 0.29}
{"conformer": "4", "shape": "C1-O2-C3-C4 -179°; C5-C6-O7-C8 114°; C6-O7-C8-O9 -5°; O7-C8-C10-C11 -6°", "energy_above_the_lowest_kcal_per_mol": 2.42}
{"conformer": "5", "shape": "C1-O2-C3-C4 -1°; C5-C6-O7-C8 71°; C6-O7-C8-O9 -2°; O7-C8-C10-C11 -35°", "energy_above_the_lowest_kcal_per_mol": 3.31}

### COc1ccc(OC(=O)N[C@@H]2O[C@@H](F)CC[C@@]2(F)C(C)=O)cn1

{"conformer": "1", "shape": "C1-O2-C3-C4 179°; C5-C6-O7-C8 -124°; C6-O7-C8-O9 -1°; O7-C8-N10-C11 163°; C8-N10-C11-O12 -85°; N10 on C11 equatorial; F14 on C13 axial; F18 on C17 axial; C19 on C17 equatorial", "energy_above_the_lowest_kcal_per_mol": 0.00}
{"conformer": "2", "shape": "C1-O2-C3-C4 -180°; C5-C6-O7-C8 -58°; C6-O7-C8-O9 1°; O7-C8-N10-C11 -19°; C8-N10-C11-O12 -82°; N10 on C11 equatorial; F14 on C13 axial; F18 on C17 axial; C19 on C17 equatorial", "energy_above_the_lowest_kcal_per_mol": 0.17}
{"conformer": "3", "shape": "C1-O2-C3-C4 -179°; C5-C6-O7-C8 122°; C6-O7-C8-O9 -2°; O7-C8-N10-C11 167°; C8-N10-C11-O12 -87°", "energy_above_the_lowest_kcal_per_mol": 3.64}
{"conformer": "4", "shape": "C1-O2-C3-C4 180°; C5-C6-O7-C8 73°; C6-O7-C8-O9 -169°; O7-C8-N10-C11 -168°; C8-N10-C11-O12 -145°; N10 on C11 equatorial; F14 on C13 axial; F18 on C17 axial; C19 on C17 equatorial", "energy_above_the_lowest_kcal_per_mol": 4.50}
{"conformer": "5", "shape": "C1-O2-C3-C4 -179°; C5-C6-O7-C8 59°; C6-O7-C8-O9 -2°; O7-C8-N10-C11 -167°; C8-N10-C11-O12 45°; N10 on C11 equatorial; F14 on C13 axial; F18 on C17 axial; C19 on C17 equatorial", "energy_above_the_lowest_kcal_per_mol": 5.46}

### COc1ccc(OC(=O)N[C@@H]2O[C@@H](F)CC[C@]2(F)C(C)=O)cn1

{"conformer": "1", "shape": "C1-O2-C3-C4 -180°; C5-C6-O7-C8 111°; C6-O7-C8-O9 -1°; O7-C8-N10-C11 166°; C8-N10-C11-O12 -97°; N10 on C11 equatorial; F14 on C13 axial; F18 on C17 equatorial; C19 on C17 axial", "energy_above_the_lowest_kcal_per_mol": 0.00}
{"conformer": "2", "shape": "C1-O2-C3-C4 180°; C5-C6-O7-C8 -123°; C6-O7-C8-O9 -1°; O7-C8-N10-C11 164°; C8-N10-C11-O12 -95°; N10 on C11 equatorial; F14 on C13 axial; F18 on C17 equatorial; C19 on C17 axial", "energy_above_the_lowest_kcal_per_mol": 0.04}
{"conformer": "3", "shape": "C1-O2-C3-C4 180°; C5-C6-O7-C8 -103°; C6-O7-C8-O9 -1°; O7-C8-N10-C11 166°; C8-N10-C11-O12 -98°; N10 on C11 equatorial; F14 on C13 axial; F18 on C17 equatorial; C19 on C17 axial", "energy_above_the_lowest_kcal_per_mol": 0.05}
{"conformer": "4", "shape": "C1-O2-C3-C4 -179°; C5-C6-O7-C8 117°; C6-O7-C8-O9 -1°; O7-C8-N10-C11 164°; C8-N10-C11-O12 -91°", "energy_above_the_lowest_kcal_per_mol": 1.81}
{"conformer": "5", "shape": "C1-O2-C3-C4 180°; C5-C6-O7-C8 -122°; C6-O7-C8-O9 0°; O7-C8-N10-C11 163°; C8-N10-C11-O12 -90°", "energy_above_the_lowest_kcal_per_mol": 1.82}

### COc1ccc(OC(=O)N[C@@H]2O[C@H](F)CC[C@@]2(F)C(C)=O)cn1

{"conformer": "1", "shape": "C1-O2-C3-C4 179°; C5-C6-O7-C8 -107°; C6-O7-C8-O9 -1°; O7-C8-N10-C11 164°; C8-N10-C11-O12 -85°; N10 on C11 equatorial; F14 on C13 equatorial; F18 on C17 axial; C19 on C17 equatorial", "energy_above_the_lowest_kcal_per_mol": 0.00}
{"conformer": "2", "shape": "C1-O2-C3-C4 179°; C5-C6-O7-C8 -125°; C6-O7-C8-O9 -1°; O7-C8-N10-C11 163°; C8-N10-C11-O12 -84°; N10 on C11 equatorial; F14 on C13 equatorial; F18 on C17 axial; C19 on C17 equatorial", "energy_above_the_lowest_kcal_per_mol": 0.05}
{"conformer": "3", "shape": "C1-O2-C3-C4 179°; C5-C6-O7-C8 -60°; C6-O7-C8-O9 2°; O7-C8-N10-C11 178°; C8-N10-C11-O12 -129°; N10 on C11 axial; F14 on C13 axial; F18 on C17 equatorial; C19 on C17 axial", "energy_above_the_lowest_kcal_per_mol": 0.63}
{"conformer": "4", "shape": "C1-O2-C3-C4 -179°; C5-C6-O7-C8 111°; C6-O7-C8-O9 12°; O7-C8-N10-C11 1°; C8-N10-C11-O12 -119°; N10 on C11 equatorial; F14 on C13 equatorial; F18 on C17 axial; C19 on C17 equatorial", "energy_above_the_lowest_kcal_per_mol": 1.76}
{"conformer": "5", "shape": "C1-O2-C3-C4 -179°; C5-C6-O7-C8 114°; C6-O7-C8-O9 0°; O7-C8-N10-C11 165°; C8-N10-C11-O12 -81°", "energy_above_the_lowest_kcal_per_mol": 2.76}

### COc1ccc(OC(=O)N[C@@H]2O[C@H](F)CC[C@]2(F)C(C)=O)cn1

{"conformer": "1", "shape": "C1-O2-C3-C4 179°; C5-C6-O7-C8 -63°; C6-O7-C8-O9 -10°; O7-C8-N10-C11 -175°; C8-N10-C11-O12 -149°; N10 on C11 axial; F14 on C13 axial; F18 on C17 axial; C19 on C17 equatorial", "energy_above_the_lowest_kcal_per_mol": 0.00}
{"conformer": "2", "shape": "C1-O2-C3-C4 -179°; C5-C6-O7-C8 114°; C6-O7-C8-O9 -8°; O7-C8-N10-C11 -174°; C8-N10-C11-O12 -148°; N10 on C11 axial; F14 on C13 axial; F18 on C17 axial; C19 on C17 equatorial", "energy_above_the_lowest_kcal_per_mol": 0.56}
{"conformer": "3", "shape": "C1-O2-C3-C4 -180°; C5-C6-O7-C8 73°; C6-O7-C8-O9 -166°; O7-C8-N10-C11 -176°; C8-N10-C11-O12 -143°; N10 on C11 axial; F14 on C13 axial; F18 on C17 axial; C19 on C17 equatorial", "energy_above_the_lowest_kcal_per_mol": 2.83}
{"conformer": "4", "shape": "C1-O2-C3-C4 180°; C5-C6-O7-C8 55°; C6-O7-C8-O9 -3°; O7-C8-N10-C11 168°; C8-N10-C11-O12 -136°; N10 on C11 axial; F14 on C13 axial; F18 on C17 axial; C19 on C17 equatorial", "energy_above_the_lowest_kcal_per_mol": 5.91}